Hydrolysis of the C(=O)-O bond with O by substituent (computed, gas phase, 298.15 K, machine-learned potential, ±0.03 eV):

{"substituent": "bromo", "molecule": "O=C(NCCc1ccccc1)OCBr", "product": "O=C(O)NCCc1ccccc1 + OCBr", "reaction_enthalpy_ev": 0.041}
{"substituent": "ethynyl", "molecule": "C#CCOC(=O)NCCc1ccccc1", "product": "C#CCO + O=C(O)NCCc1ccccc1", "reaction_enthalpy_ev": 0.111}
{"substituent": "cyano", "molecule": "N#CCOC(=O)NCCc1ccccc1", "product": "N#CCO + O=C(O)NCCc1ccccc1", "reaction_enthalpy_ev": 0.138}
{"substituent": "hydroxy", "molecule": "O=C(NCCc1ccccc1)OCO", "product": "O=C(O)NCCc1ccccc1 + OCO", "reaction_enthalpy_ev": 0.174}
{"substituent": "isopropyl", "molecule": "CC(C)COC(=O)NCCc1ccccc1", "product": "CC(C)CO + O=C(O)NCCc1ccccc1", "reaction_enthalpy_ev": 0.190}